**Conformers (computed, gas phase, atoms numbered as in the SMILES, hydrogens last, ±0.1 kcal/mol)**

O/N=C\CC1CCCC1:

conformer	shape	energy above the lowest (kcal/mol)
1	H10-O1-N2-C3 -179°; N2-C3-C4-C5 -102°; C3-C4-C5-C6 -176°	0.00
2	H10-O1-N2-C3 -179°; N2-C3-C4-C5 -81°; C3-C4-C5-C6 179°	0.03
3	H10-O1-N2-C3 -178°; N2-C3-C4-C5 -98°; C3-C4-C5-C6 60°	0.57
4	H10-O1-N2-C3 -179°; N2-C3-C4-C5 -109°; C3-C4-C5-C6 -57°	0.63
5	H10-O1-N2-C3 -179°; N2-C3-C4-C5 -98°; C3-C4-C5-C6 58°	0.72

CP(C)C[C@H](CO)CCO:

conformer	shape	energy above the lowest (kcal/mol)
1	C1-P2-C4-C5 -79°; P2-C4-C5-C6 -73°; C4-C5-C6-O7 158°; C5-C6-O7-H22 -98°; C4-C5-C8-C9 173°; hydrogen bond O10-H···O7 2.05 Å	0.00
2	C1-P2-C4-C5 -166°; P2-C4-C5-C6 -64°; C4-C5-C6-O7 -53°; C5-C6-O7-H22 178°; C4-C5-C8-C9 58°; hydrogen bond O10-H···O7 1.85 Å	0.31
3	C1-P2-C4-C5 79°; P2-C4-C5-C6 -146°; C4-C5-C6-O7 -62°; C5-C6-O7-H22 66°; C4-C5-C8-C9 -55°	0.33
4	C1-P2-C4-C5 -74°; P2-C4-C5-C6 -58°; C4-C5-C6-O7 78°; C5-C6-O7-H22 -71°; C4-C5-C8-C9 -168°	0.71
5	C1-P2-C4-C5 93°; P2-C4-C5-C6 63°; C4-C5-C6-O7 162°; C5-C6-O7-H22 -64°; C4-C5-C8-C9 -168°; hydrogen bond O10-H···O7 1.86 Å	0.79

NC(=O)C[C@](N)(O)c1ccc(F)cc1:

conformer	shape	energy above the lowest (kcal/mol)
1	H15-N1-C2-O3 -178°; N1-C2-C4-C5 -154°; C2-C4-C5-N6 60°; C4-C5-N6-H19 176°; C4-C5-O7-H21 53°; hydrogen bond O7-H···O3 1.95 Å	0.00
2	H15-N1-C2-O3 172°; N1-C2-C4-C5 128°; C2-C4-C5-N6 180°; C4-C5-N6-H19 175°; C4-C5-O7-H21 -36°; hydrogen bond O7-H···O3 1.87 Å	0.39
3	H15-N1-C2-O3 -6°; N1-C2-C4-C5 -122°; C2-C4-C5-N6 -67°; C4-C5-N6-H19 39°; C4-C5-O7-H21 87°; hydrogen bond N6-H···O3 2.10 Å	2.54
4	H15-N1-C2-O3 11°; N1-C2-C4-C5 117°; C2-C4-C5-N6 66°; C4-C5-N6-H19 -175°; C4-C5-O7-H21 177°; hydrogen bond N6-H···O3 2.13 Å	3.22
5	H15-N1-C2-O3 166°; N1-C2-C4-C5 54°; C2-C4-C5-N6 -71°; C4-C5-N6-H19 177°; C4-C5-O7-H21 -168°; hydrogen bond N1-H···N6 2.13 Å	3.64

C=CC[C@H](O)Cc1ccccc1:

conformer	shape	energy above the lowest (kcal/mol)
1	C1-C2-C3-C4 105°; C2-C3-C4-O5 -62°; C3-C4-O5-H19 45°; C3-C4-C6-C7 -66°; C4-C6-C7-C8 -73°	0.00
2	C1-C2-C3-C4 -121°; C2-C3-C4-O5 -62°; C3-C4-O5-H19 -179°; C3-C4-C6-C7 179°; C4-C6-C7-C8 -96°	0.30
3	C1-C2-C3-C4 106°; C2-C3-C4-O5 -61°; C3-C4-O5-H19 49°; C3-C4-C6-C7 -172°; C4-C6-C7-C8 -79°	0.77
4	C1-C2-C3-C4 -100°; C2-C3-C4-O5 63°; C3-C4-O5-H19 -48°; C3-C4-C6-C7 -60°; C4-C6-C7-C8 108°	0.83
5	C1-C2-C3-C4 127°; C2-C3-C4-O5 62°; C3-C4-O5-H19 -178°; C3-C4-C6-C7 -64°; C4-C6-C7-C8 107°	1.39

O=C(Nc1ccccc1F)[C@H]1CCC[C@H]1/C=N/O:

conformer	shape	energy above the lowest (kcal/mol)
1	O1-C2-N3-C4 -3°; C2-N3-C4-C5 0°; O1-C2-C11-C12 -153°; C14-C15-C16-N17 7°; C16-N17-O18-H33 179°	0.00
2	O1-C2-N3-C4 5°; C2-N3-C4-C5 -14°; O1-C2-C11-C12 128°; C14-C15-C16-N17 99°; C16-N17-O18-H33 -170°; hydrogen bond N3-H···N17 1.96 Å	0.15
3	O1-C2-N3-C4 -6°; C2-N3-C4-C5 4°; O1-C2-C11-C12 -23°; C14-C15-C16-N17 -130°; C16-N17-O18-H33 178°	0.16
4	O1-C2-N3-C4 -2°; C2-N3-C4-C5 1°; O1-C2-C11-C12 -34°; C14-C15-C16-N17 -3°; C16-N17-O18-H33 -180°	0.50
5	O1-C2-N3-C4 3°; C2-N3-C4-C5 -8°; O1-C2-C11-C12 113°; C14-C15-C16-N17 4°; C16-N17-O18-H33 -178°	1.48